Calculated bonds broken and formed (isolated molecules, 298.15 K, bond dissociation enthalpies in kcal/mol, machine-learned potential, ±0.6 kcal/mol)

SC=CCCc1ccccc1 + chlorine, ClCl -> SC=CC(Cl)Cc1ccccc1 + hydrogen chloride, Cl
Broken: C-H in SC=CCCc1ccccc1 84.7, Cl-Cl in chlorine, ClCl 57.8
Formed: C-Cl in SC=CC(Cl)Cc1ccccc1 69.9, H-Cl in hydrogen chloride, Cl 103.0
ΔH = 142.5 - 172.9 = -30.4 kcal/mol